## Enthalpies of isomers, calculated (isolated molecules, 298.15 K, from a machine-learned potential, ±1.2 kJ/mol)

### C7H11F2NO

| isomer | enthalpy above the lowest of these (kJ/mol) |
| --- | --- |
| CN(C)/C=C/C(=O)CC(F)F | 0 |
| CN(C)/C=C\C(=O)CC(F)F | 20 |

### C19H32N4O

| isomer | enthalpy above the lowest of these (kJ/mol) |
| --- | --- |
| O=C(NC1CCCCC1)N[C@H]1NCCC[C@H]1CCCc1cc[nH]c1 | 0 |
| O=C(NC1CCCCC1)N[C@H]1NCCC[C@@H]1CCCc1cc[nH]c1 | 5 |